# Computed geometry (isolated molecules, Å, at the energy minimum)

19
C5H9BO3S
C -0.561 -0.793 1.107
C 0.829 1.449 1.541
S 0.225 0.040 2.527
H 0.745 1.867 -0.589
O -1.915 0.386 -1.671
H -1.637 -0.632 1.142
H 1.914 1.387 1.472
H 2.273 -0.095 -0.362
O -0.872 -1.692 -2.025
C 0.046 -0.154 -0.160
H 0.569 2.378 2.041
C 1.400 -0.769 -0.409
H -0.828 1.771 0.191
C 0.168 1.332 0.168
B -0.943 -0.513 -1.364
H -0.355 -1.861 1.154
H -2.495 0.056 -2.362
O 1.559 -1.939 -0.684
H -0.123 -2.219 -1.716
SMILES: O=C[C@]1(B(O)O)CCSC1

25
C7H13NO2S2
C -1.334 -0.512 0.092
H 2.193 0.076 1.493
C -1.022 -3.131 -1.743
S -1.868 -1.672 -2.382
H -2.395 -0.670 0.285
H -1.036 0.501 1.966
C 0.343 -0.137 -1.757
C 0.648 0.941 0.748
H 0.938 -0.989 -1.431
C 1.060 2.163 1.516
H 0.055 -3.064 -1.876
H -1.679 0.547 -1.746
H 0.472 -0.011 -2.830
H -1.392 -3.966 -2.332
H -1.260 -3.310 -0.697
S 1.039 1.355 -1.001
H -0.802 -1.402 0.429
O 1.328 -0.206 1.174
N 2.080 2.079 2.269
C -0.847 0.683 0.906
O 2.358 3.294 2.892
C -1.124 -0.331 -1.408
H 0.507 3.089 1.390
H -1.387 1.585 0.614
H 3.126 3.088 3.430
SMILES: CS[C@H]1CC[C@](O)(/C=N/O)SC1

25
C7H13NO2S2
H 0.770 0.112 2.389
H -1.264 -1.213 2.025
C 0.309 0.126 1.402
O -4.334 0.509 -0.725
H 3.396 1.766 -1.431
H -2.024 0.837 -0.252
S -0.070 -1.165 -1.505
N -3.488 -0.581 -0.523
C -1.254 -1.277 -0.095
H 0.148 1.224 -1.132
H 4.194 0.650 -0.294
O -1.817 -2.555 -0.153
H 4.425 2.398 -0.142
H -2.699 -2.463 -0.534
H 0.127 -2.023 1.311
S 2.339 1.773 0.754
C 1.397 0.278 0.344
C 0.804 0.356 -1.053
H 1.581 0.461 -1.809
C -2.296 -0.213 -0.285
H -0.335 1.010 1.374
C 3.712 1.619 -0.402
C -0.516 -1.146 1.232
H 2.078 -0.576 0.399
H -5.182 0.093 -0.895
SMILES: CS[C@H]1CC[C@@](O)(/C=N/O)SC1

11
C5H4BrN
H -0.197 2.081 -1.488
C -0.141 1.208 -0.852
N -1.254 0.921 -0.164
C -1.212 -0.138 0.618
H 1.886 0.730 -1.358
H 1.917 -1.272 0.149
H -0.151 -1.818 1.447
C 1.020 0.455 -0.776
Br -2.793 -0.542 1.581
C -0.107 -0.969 0.783
C 1.033 -0.656 0.061
SMILES: 2-bromopyridine (Brc1ccccn1)

17
C6H9NO
H 2.196 3.506 -2.484
C 0.126 0.136 0.501
C 0.656 2.408 -0.193
H -1.770 -1.605 -0.702
C -1.255 -1.900 0.206
H -2.881 -3.033 0.921
C -1.874 -2.679 1.090
H 0.572 -1.796 1.284
O 1.865 2.732 -2.025
H 1.266 0.583 -1.214
H 0.115 2.812 0.654
C 0.720 0.967 -0.364
H -1.386 -2.984 2.007
H 0.761 -1.645 -0.463
H -0.423 0.550 1.342
N 1.178 3.305 -0.945
C 0.134 -1.358 0.384
SMILES: C=CC/C=C/C=N\O

17
C6H9NO
C -1.150 0.701 -0.765
H 4.296 -1.701 -0.436
C -0.196 1.236 0.256
H 1.214 -0.802 -1.036
H -3.040 -0.424 -0.870
H -0.625 0.141 -1.541
H -0.581 2.024 0.893
H -1.620 1.543 -1.279
C -2.237 -0.168 -0.189
H -3.081 -1.263 1.393
N 2.933 -0.530 0.046
C 1.722 -0.243 -0.257
H -1.484 -0.411 1.766
H 1.657 1.294 1.242
O 3.397 -1.581 -0.751
C 1.062 0.823 0.470
C -2.268 -0.637 1.057
SMILES: C=CC/C=C\C=N\O